Deprotonation enthalpies of C=C(C)CBS, calculated (gas phase, 298.15 K, ±0.4 kcal/mol)

ion formed: atom, deprotonation enthalpy (kcal/mol)
C=C(C)CB[S-]: S, 338.4